# Computed conformers (gas phase, atoms numbered as in the SMILES, hydrogens last, from a machine-learned potential, ±0.4 kJ/mol)

## C=CC[C@H]1CCC=C1C#CC

conformer: shape | ΔE (kJ/mol)
1: C1-C2-C3-C4 -118°; C2-C3-C4-C5 64° | 0.0
2: C1-C2-C3-C4 -118°; C2-C3-C4-C5 63° | 0.1
3: C1-C2-C3-C4 119°; C2-C3-C4-C5 -62° | 0.1
4: C1-C2-C3-C4 116°; C2-C3-C4-C5 -56° | 0.4
5: C1-C2-C3-C4 -118°; C2-C3-C4-C5 70° | 0.5

## C=CC[C@H]1CCC=C1C(F)F

1: C1-C2-C3-C4 114°; C2-C3-C4-C5 -58°; C7-C8-C9-F10 -131° | 0.0
2: C1-C2-C3-C4 -119°; C2-C3-C4-C5 63°; C7-C8-C9-F10 114° | 0.9
3: C1-C2-C3-C4 117°; C2-C3-C4-C5 -57°; C7-C8-C9-F10 -128° | 3.9
4: C1-C2-C3-C4 -118°; C2-C3-C4-C5 70°; C7-C8-C9-F10 1° | 4.5
5: C1-C2-C3-C4 11°; C2-C3-C4-C5 66°; C7-C8-C9-F10 -128° | 5.2

## C=CC[C@H]1CCC=C1C=C

1: C1-C2-C3-C4 -119°; C2-C3-C4-C5 70°; C7-C8-C9-C10 -178° | 0.0
2: C1-C2-C3-C4 117°; C2-C3-C4-C5 -57°; C7-C8-C9-C10 -176° | 0.7
3: C1-C2-C3-C4 3°; C2-C3-C4-C5 75°; C7-C8-C9-C10 -178° | 2.3
4: C1-C2-C3-C4 -114°; C2-C3-C4-C5 -56°; C7-C8-C9-C10 -177° | 3.2
5: C1-C2-C3-C4 -118°; C2-C3-C4-C5 64°; C7-C8-C9-C10 -162° | 6.4

## C=CC[C@H]1CCC=C1CC#N

1: C1-C2-C3-C4 -119°; C2-C3-C4-C5 62°; C7-C8-C9-C10 -1° | 0.0
2: C1-C2-C3-C4 -118°; C2-C3-C4-C5 62°; C7-C8-C9-C10 -123° | 0.1
3: C1-C2-C3-C4 118°; C2-C3-C4-C5 -57°; C7-C8-C9-C10 -2° | 0.3
4: C1-C2-C3-C4 -126°; C2-C3-C4-C5 -67°; C7-C8-C9-C10 -124° | 1.2
5: C1-C2-C3-C4 -117°; C2-C3-C4-C5 70°; C7-C8-C9-C10 -128° | 1.3

## C=CC[C@H]1CCC=C1NC(C)=O

1: C1-C2-C3-C4 -11°; C2-C3-C4-C5 164°; C7-C8-N9-C10 1°; C8-N9-C10-C11 -180° | 0.0
2: C1-C2-C3-C4 -119°; C2-C3-C4-C5 62°; C7-C8-N9-C10 -2°; C8-N9-C10-C11 -177° | 2.4
3: C1-C2-C3-C4 123°; C2-C3-C4-C5 -64°; C7-C8-N9-C10 -2°; C8-N9-C10-C11 -177° | 2.5
4: C1-C2-C3-C4 -116°; C2-C3-C4-C5 73°; C7-C8-N9-C10 -171°; C8-N9-C10-C11 174° | 2.5
5: C1-C2-C3-C4 119°; C2-C3-C4-C5 61°; C7-C8-N9-C10 2°; C8-N9-C10-C11 177° | 3.2

## C=CC[C@H]1CCC=C1[SiH3]

1: C1-C2-C3-C4 -119°; C2-C3-C4-C5 63° | 0.0
2: C1-C2-C3-C4 117°; C2-C3-C4-C5 -57° | 0.5
3: C1-C2-C3-C4 124°; C2-C3-C4-C5 168° | 1.1
4: C1-C2-C3-C4 121°; C2-C3-C4-C5 -61° | 1.3
5: C1-C2-C3-C4 -118°; C2-C3-C4-C5 -57° | 2.5